Distorted molecules: calculated positions (Å) and forces (meV/Å, ±9); atoms in the order of the SMILES, hydrogens last

## C#CCCNC(=O)CSC

Energy above the relaxed shape: 536 meV

21
positions, forces
C -0.993 1.423 2.492 5917 -248 -3039
C 0.119 1.381 1.932 -2970 307 1821
C 1.414 1.343 1.248 -1405 -2533 -851
C 1.237 1.612 -0.247 -724 2410 784
N 0.412 0.726 -0.946 -3824 -1125 -790
C 0.801 -0.523 -1.294 1106 457 545
O 1.963 -0.858 -1.120 173 -558 -162
C -0.197 -1.463 -1.934 -57 342 -168
S -1.906 -1.220 -1.448 -355 -23 138
C -1.834 -1.766 0.285 2901 92 -160
H -1.886 1.474 2.937 -2704 127 1361
H 1.814 0.301 1.325 -138 780 99
H 2.113 2.002 1.653 1035 1147 762
H 2.179 1.555 -0.694 1633 125 -669
H 0.826 2.660 -0.381 511 -1164 82
H -0.634 0.845 -0.964 1633 86 153
H -0.135 -1.306 -3.020 -150 -108 278
H 0.115 -2.477 -1.714 127 -106 -5
H -1.442 -2.801 0.334 -367 465 -98
H -2.807 -1.728 0.678 -1146 180 543
H -1.098 -1.119 0.867 -1192 -651 -624

## OC/C=C\c1ccccc1

Energy above the relaxed shape: 5193 meV

20
positions, forces
O -1.357 1.289 -3.340 2770 -869 746
C -1.506 0.628 -1.958 13006 7033 -1297
C -1.087 1.883 -0.996 787 -6427 2293
C -0.415 1.552 0.195 -276 3036 -2450
C 0.220 0.351 0.641 -5838 -3040 -3557
C -0.375 -0.897 0.449 -5747 -53 397
C 0.024 -2.057 1.111 -1635 -3836 -2641
C 1.249 -2.155 1.596 6015 3324 3715
C 2.000 -0.748 1.855 -9545 -4962 -4508
C 1.355 0.278 1.234 8383 4660 4051
H -0.343 1.445 -3.496 -2969 -506 604
H -2.387 0.493 -1.954 -11544 -2623 538
H -0.776 -0.153 -1.809 -457 -431 -222
H -1.554 2.768 -1.232 -528 1991 -276
H -0.039 2.351 0.822 -434 606 -35
H -1.575 -0.938 0.128 3415 240 467
H -0.460 -3.122 0.907 303 2629 416
H 1.862 -3.033 2.007 -1645 1086 -787
H 2.884 -0.864 2.146 7066 27 2600
H 1.941 1.308 1.313 -1129 -1884 -56